Reaction thermochemistry, calculated (gas phase, 298.15 K, ±0.03 eV)

reaction	reaction enthalpy (eV)
CC#CC(N)(O)CS(C)(=O)=O = CC#CC(N)=CS(C)(=O)=O + O	0.228
CC#CC(N)(O)CS(C)(=O)=O + [H][H] = CC=CC(N)(O)CS(C)(=O)=O	-1.843
CC#CC(N)(O)CS(C)(=O)=O + C = C#CC(N)(O)CS(C)(=O)=O + CC	0.354
CC#CC(N)(O)CS(C)(=O)=O + ClCl = CC#CC(N)(O)CS(=O)(=O)CCl + Cl	-0.991
CC#CC(N)(O)CS(C)(=O)=O + ClCl = CS(=O)(=O)CC(N)(O)C#CCCl + Cl	-1.056